Enthalpies of isomers, computed (gas phase, 298.15 K):

**C14H16 (±3 kJ/mol)**

{"isomer": "C#CC[C@@H]1CC[C@H]1Cc1ccccc1", "relative_enthalpy_kj_per_mol": 181}
{"isomer": "C(=C(\\c1ccccc1)C1CC1)/C1CC1", "relative_enthalpy_kj_per_mol": 167}
{"isomer": "CC#C[C@@H]1CC[C@H]1c1ccc(C)cc1", "relative_enthalpy_kj_per_mol": 161}
{"isomer": "C=C(C)/C=C(\\c1ccccc1)C1CC1", "relative_enthalpy_kj_per_mol": 124}
{"isomer": "C#CC[C@@H]1CC[C@H](c2ccccc2)C1", "relative_enthalpy_kj_per_mol": 113}
{"isomer": "C#C[C@@H]1CC[C@H](Cc2ccccc2)C1", "relative_enthalpy_kj_per_mol": 112}
{"isomer": "C#C[C@@H]1CC[C@H](c2ccc(C)cc2)C1", "relative_enthalpy_kj_per_mol": 105}
{"isomer": "C=CC[C@@H]1CCC=C1c1ccccc1", "relative_enthalpy_kj_per_mol": 43}
{"isomer": "C=C(C)[C@@H]1CCC=C1c1ccccc1", "relative_enthalpy_kj_per_mol": 28}
{"isomer": "C=C(C)C1=CCC[C@@H]1c1ccccc1", "relative_enthalpy_kj_per_mol": 21}
{"isomer": "C1=C(Cc2ccccc2)[C@@H]2CC[C@H]1C2", "relative_enthalpy_kj_per_mol": 18}
{"isomer": "Cc1ccc(C2=C[C@@H]3CC[C@H]2C3)cc1", "relative_enthalpy_kj_per_mol": 0}

**C16H25N5O2 (±1.4 kJ/mol)**

{"isomer": "CC(=O)N(C/C=N/O)c1cc(N(CN)C2CCCC2)ncc1C", "relative_enthalpy_kj_per_mol": 1}
{"isomer": "CC(=O)N(C/C=N\\O)c1cc(N(CN)C2CCCC2)ncc1C", "relative_enthalpy_kj_per_mol": 0}

**C6H3ClN2 (±1.7 kJ/mol)**

{"isomer": "C#Cc1ccnc(Cl)n1", "relative_enthalpy_kj_per_mol": 143}
{"isomer": "N#Cc1cncc(Cl)c1", "relative_enthalpy_kj_per_mol": 0}
{"isomer": "N#Cc1cnccc1Cl", "relative_enthalpy_kj_per_mol": 0}

**C14H22N4O2 (±1.3 kJ/mol)**

{"isomer": "CC(C)(C)[C@@H]1CC[C@@H](NC(=O)n2ccnc2)[C@@H]1C(N)=O", "relative_enthalpy_kj_per_mol": 25}
{"isomer": "CC(C)(C)[C@@H]1CC[C@H](NC(=O)n2ccnc2)[C@@H]1C(N)=O", "relative_enthalpy_kj_per_mol": 17}
{"isomer": "CC(C)(C)[C@@H]1CC[C@@H](NC(=O)n2ccnc2)[C@H]1C(N)=O", "relative_enthalpy_kj_per_mol": 3}
{"isomer": "CC(C)(C)[C@@H]1CC[C@H](NC(=O)n2ccnc2)[C@H]1C(N)=O", "relative_enthalpy_kj_per_mol": 0}

**C8H12O3 (±0.9 kJ/mol)**

{"isomer": "COCCC(=O)/C=C\\[C@@H]1CO1", "relative_enthalpy_kj_per_mol": 4}
{"isomer": "COCCC(=O)/C=C/[C@@H]1CO1", "relative_enthalpy_kj_per_mol": 0}

**C8H12F3NO (±1 kJ/mol)**

{"isomer": "CN(C)CC(=O)/C=C\\CC(F)(F)F", "relative_enthalpy_kj_per_mol": 3}
{"isomer": "CN(C)CC(=O)/C=C/CC(F)(F)F", "relative_enthalpy_kj_per_mol": 0}